Computed reaction enthalpies from bond strengths (isolated molecules, 298.15 K, bond dissociation enthalpies in kJ/mol, from a machine-learned potential, ±2 kJ/mol)

CN(C)COC(=O)C(O)CN + hydrogen bromide, Br → NCBr + CN(C)COC(=O)CO
Broken: C-C in CN(C)COC(=O)C(O)CN 296.4, Br-H in hydrogen bromide, Br 364.7
Formed: C-Br in NCBr 285.1, C-H in CN(C)COC(=O)CO 355.2
ΔH = 661.1 - 640.3 = 20.8 kJ/mol

CN(C)COC(=O)C(O)CO + methane, C → CC(O)C(=O)OCN(C)C + methanol, CO
Broken: C-C in CN(C)COC(=O)C(O)CO 315.0, C-H in methane, C 438.0
Formed: C-C in CC(O)C(=O)OCN(C)C 322.3, C-H in methanol, CO 401.6
ΔH = 753.0 - 723.9 = 29.1 kJ/mol